Calculated geometry and vibrations of Nc1ccc(CC=C=O)cc1, C9H9NO (isolated molecules, Å, at the energy minimum)

20
Nc1ccc(CC=C=O)cc1 C9H9NO
H 0.8035 1.2428 1.1981
O 2.3915 4.1987 -0.6342
H -1.8696 -3.3810 1.7093
H 2.4813 1.2429 -1.6237
H -1.0751 -0.7704 -2.0673
C -0.0890 -0.6448 1.6497
H -0.3815 2.3962 -1.2213
C 0.2435 1.5337 -1.4607
C -0.0995 0.3812 -0.5459
C -1.1373 -1.7813 -0.1847
H -1.6705 -2.6358 -0.5811
C -0.7941 -0.7262 -1.0225
H -0.0001 1.2528 -2.4864
C 2.0699 3.1361 -0.9865
H -1.1461 -2.5918 2.9764
H 0.1972 -0.6106 2.6932
C 0.2499 0.4003 0.8039
C 1.6945 1.9424 -1.3835
C -0.7915 -1.7510 1.1652
N -1.0770 -2.8342 2.0020

Harmonic vibrations (cm^-1): 22, 40, 114, 166, 219, 269, 296, 356, 403, 416, 474, 515, 523, 584, 629, 640, 653, 725, 787, 830, 834, 856, 901, 950, 973, 1034, 1039, 1094, 1137, 1143, 1198, 1214, 1234, 1299, 1307, 1350, 1362, 1425, 1470, 1488, 1559, 1635, 1657, 1675, 2181, 3036, 3078, 3165, 3168, 3182, 3185, 3208, 3565, 3667
Zero-point energy: 418 kJ/mol
Entropy at 298.15 K (vibrations below 60 cm^-1 counted as 60): 416.4 J/(mol K)
Rotational constants (GHz): 3.379, 0.495, 0.442